Computed geometry (isolated molecules, Å, at the energy minimum)

**NNC(=S)Nc1ccccc1, C7H9N3S**

20
NNC(=S)Nc1ccccc1
H 1.456 -0.478 -0.786
C 0.793 -1.946 0.467
N 2.875 -1.933 -0.748
C 0.174 1.128 0.564
H -2.620 -0.545 -0.374
H -1.065 -1.829 1.154
H -1.754 3.645 -0.643
C -1.951 0.289 -0.210
H 1.130 0.957 1.037
S 0.997 -3.504 1.016
C -0.694 0.058 0.347
N -0.352 -1.257 0.734
N 1.725 -1.294 -0.263
H -3.311 1.749 -0.982
H 2.609 -2.886 -0.981
C -1.460 2.644 -0.364
H 3.517 -2.023 0.031
H 0.471 3.237 0.362
C -0.208 2.413 0.194
C -2.334 1.579 -0.554

Rotational constants (GHz): 2.268, 0.513, 0.448

**NNC(N)=S, CH5N3S**

10
NNC(N)=S
H -1.512 -1.615 0.198
C 0.413 0.712 -0.486
H -0.321 0.768 1.412
N 0.168 1.282 0.701
N -0.068 -0.549 -0.636
H 0.218 -1.028 -1.473
H 0.000 -2.006 0.718
S 1.224 1.459 -1.732
H 0.486 2.220 0.844
N -0.608 -1.242 0.453

Rotational constants (GHz): 9.110, 2.626, 2.064

**Nc1ccc(NC(=S)NBr)cc1, C7H8BrN3S**

20
Nc1ccc(NC(=S)NBr)cc1
C 1.334 1.860 0.752
C -1.031 -2.382 -0.969
N 2.168 2.905 1.150
C -0.380 -0.239 0.059
H 3.142 2.660 1.203
H -1.935 -3.879 -1.900
N -2.090 -3.276 -1.102
N -1.296 -1.272 -0.267
H -1.707 1.289 -0.642
C -0.754 1.079 -0.175
Br -3.860 -2.614 -1.186
C 0.849 -0.511 0.650
S 0.420 -2.857 -1.606
H 1.141 -1.533 0.837
H -2.265 -1.103 -0.042
C 1.698 0.532 0.986
H 2.033 3.762 0.641
C 0.091 2.122 0.174
H 2.654 0.314 1.445
H -0.212 3.144 -0.009

Rotational constants (GHz): 1.284, 0.257, 0.221